## Calculated geometry of OB(O)NC(=S)NC(F)F, C2H5BF2N2O2S (isolated molecules, Å, at the energy minimum)

15
OB(O)NC(=S)NC(F)F
B 0.5934 -1.2508 -1.4301
H 0.2276 -2.7748 -0.3211
O 0.9878 -0.7135 -2.6174
H -0.7115 0.6048 2.4997
C -0.1265 -0.4222 0.8599
S -0.3232 -1.8894 1.6175
H 1.1922 -1.3923 -3.2619
N -0.3999 0.7263 1.5504
F -1.2304 2.7626 1.8780
H -1.3333 1.9080 0.0801
F 0.4720 2.5759 0.5274
O 0.4900 -2.5754 -1.2378
H 0.5384 0.7049 -0.6767
N 0.2986 -0.2398 -0.4138
C -0.6753 1.9757 0.9457

Rotational constants (GHz): 1.602, 0.693, 0.499